# Conformers of NC(=O)c1[nH]c(B(O)O)c([C@H](N)COc2ccccc2)c1NO (computed, isolated molecules, atoms numbered as in the SMILES, hydrogens last, ±0.004 eV)

conformer: shape, energy above the lowest (eV)
1: H24-N1-C2-O3 -10°; N1-C2-C4-N5 18°; N5-C6-B7-O8 -4°; C6-B7-O8-H27 178°; C6-B7-O9-H28 -1°; hydrogen bond N22-H···N12 2.12 Å; hydrogen bond O23-H···O3 1.86 Å, 0.000
2: H24-N1-C2-O3 -13°; N1-C2-C4-N5 -172°; N5-C6-B7-O8 20°; C6-B7-O8-H27 10°; C6-B7-O9-H28 -180°; hydrogen bond N12-H···O9 2.10 Å, 0.043
3: H24-N1-C2-O3 148°; N1-C2-C4-N5 -12°; N5-C6-B7-O8 -166°; C6-B7-O8-H27 -164°; C6-B7-O9-H28 -176°; hydrogen bond N22-H···N12 2.26 Å; hydrogen bond O23-H···O3 1.89 Å, 0.101
4: H24-N1-C2-O3 11°; N1-C2-C4-N5 -6°; N5-C6-B7-O8 7°; C6-B7-O8-H27 -178°; C6-B7-O9-H28 -165°; hydrogen bond N12-H···O23 2.08 Å; hydrogen bond N22-H···O3 2.05 Å, 0.141
5: H24-N1-C2-O3 152°; N1-C2-C4-N5 -10°; N5-C6-B7-O8 15°; C6-B7-O8-H27 -175°; C6-B7-O9-H28 -177°; hydrogen bond N22-H···O3 2.19 Å, 0.279